## Conformers, calculated (gas phase, atoms numbered as in the SMILES, hydrogens last, ±0.4 kJ/mol)

### C=C[C@@H](N/C=C\Cc1ccccc1)C(=O)O

conformer  shape                                                                                       energy above the lowest (kJ/mol)
1          C1-C2-C3-N4 -10°; C2-C3-N4-C5 -165°; C3-N4-C5-C6 149°; C5-C6-C7-C8 34°; C6-C7-C8-C9 55°     0.0
2          C1-C2-C3-N4 121°; C2-C3-N4-C5 -77°; C3-N4-C5-C6 -150°; C5-C6-C7-C8 -98°; C6-C7-C8-C9 52°    0.7
3          C1-C2-C3-N4 -9°; C2-C3-N4-C5 -164°; C3-N4-C5-C6 147°; C5-C6-C7-C8 7°; C6-C7-C8-C9 81°       0.8
4          C1-C2-C3-N4 122°; C2-C3-N4-C5 -58°; C3-N4-C5-C6 147°; C5-C6-C7-C8 -125°; C6-C7-C8-C9 -129°  1.9
5          C1-C2-C3-N4 -11°; C2-C3-N4-C5 -172°; C3-N4-C5-C6 150°; C5-C6-C7-C8 -46°; C6-C7-C8-C9 -52°   5.3

### C=C[C@@H](N/C=C/Cc1ccccc1)NC(C)=O

conformer  shape                                                                                      energy above the lowest (kJ/mol)
1          C1-C2-C3-N4 -146°; C2-C3-N4-C5 70°; C3-N4-C5-C6 126°; C5-C6-C7-C8 114°; C6-C7-C8-C9 -71°   0.0
2          C1-C2-C3-N4 12°; C2-C3-N4-C5 74°; C3-N4-C5-C6 139°; C5-C6-C7-C8 9°; C6-C7-C8-C9 -90°       1.7
3          C1-C2-C3-N4 -145°; C2-C3-N4-C5 67°; C3-N4-C5-C6 136°; C5-C6-C7-C8 -115°; C6-C7-C8-C9 61°   3.3
4          C1-C2-C3-N4 -153°; C2-C3-N4-C5 70°; C3-N4-C5-C6 -19°; C5-C6-C7-C8 -3°; C6-C7-C8-C9 89°     6.3
5          C1-C2-C3-N4 125°; C2-C3-N4-C5 -159°; C3-N4-C5-C6 -11°; C5-C6-C7-C8 -119°; C6-C7-C8-C9 70°  7.3

### C=C[C@@H](N/C=C\Cc1ccccc1)SC

conformer  shape                                                                                      energy above the lowest (kJ/mol)
1          C1-C2-C3-N4 -16°; C2-C3-N4-C5 -173°; C3-N4-C5-C6 148°; C5-C6-C7-C8 91°; C6-C7-C8-C9 143°   0.0
2          C1-C2-C3-N4 123°; C2-C3-N4-C5 -88°; C3-N4-C5-C6 -162°; C5-C6-C7-C8 62°; C6-C7-C8-C9 52°    1.9
3          C1-C2-C3-N4 123°; C2-C3-N4-C5 -93°; C3-N4-C5-C6 -162°; C5-C6-C7-C8 63°; C6-C7-C8-C9 -126°  2.0
4          C1-C2-C3-N4 126°; C2-C3-N4-C5 -56°; C3-N4-C5-C6 -162°; C5-C6-C7-C8 -51°; C6-C7-C8-C9 136°  4.3
5          C1-C2-C3-N4 -2°; C2-C3-N4-C5 -75°; C3-N4-C5-C6 157°; C5-C6-C7-C8 166°; C6-C7-C8-C9 -90°    4.5